Bonds broken and formed (computed, gas phase, 298.15 K, bond dissociation enthalpies in kJ/mol, from a machine-learned potential, ±2 kJ/mol)

C=CC=CC(=O)C(=O)O + chloromethane, CCl -> acetic acid, CC(=O)O + C=CC=CC(=O)Cl
Broken: C-C in C=CC=CC(=O)C(=O)O 340.4, C-Cl in chloromethane, CCl 349.7
Formed: C-C in acetic acid, CC(=O)O 392.3, C-Cl in C=CC=CC(=O)Cl 350.1
ΔH = 690.1 - 742.4 = -52.3 kJ/mol

N#CCC(=O)OCBr + hydrogen peroxide, OO -> N#CCC(=O)OO + OCBr
Broken: O-C in N#CCC(=O)OCBr 368.4, O-O in hydrogen peroxide, OO 209.5
Formed: O-O in N#CCC(=O)OO 191.6, C-O in OCBr 397.4
ΔH = 577.9 - 589.0 = -11.1 kJ/mol

O=C(NCO)NCBr + hydrogen bromide, Br -> O=C(NCBr)NCBr + water, O
Broken: C-O in O=C(NCO)NCBr 394.1, Br-H in hydrogen bromide, Br 364.7
Formed: C-Br in O=C(NCBr)NCBr 274.7, O-H in water, O 496.4
ΔH = 758.8 - 771.1 = -12.3 kJ/mol

OCc1cccc(O)n1 + chlorine, ClCl -> Oc1cccc(C(O)Cl)n1 + hydrogen chloride, Cl
Broken: C-H in OCc1cccc(O)n1 331.3, Cl-Cl in chlorine, ClCl 242.0
Formed: C-Cl in Oc1cccc(C(O)Cl)n1 281.7, H-Cl in hydrogen chloride, Cl 431.1
ΔH = 573.3 - 712.8 = -139.5 kJ/mol

CN=CC(F)(F)F + chloromethane, CCl -> CC(F)(F)F + CN=CCl
Broken: C-C in CN=CC(F)(F)F 392.1, C-Cl in chloromethane, CCl 349.7
Formed: C-C in CC(F)(F)F 430.4, C-Cl in CN=CCl 362.1
ΔH = 741.8 - 792.5 = -50.7 kJ/mol